Computed conformers (gas phase, atoms numbered as in the SMILES, hydrogens last, ±0.1 kcal/mol)

CC(C)(C)[C@H]1C[N@@]1CCO

conformer: shape | relative energy (kcal/mol)
1: C1-C2-C5-C6 -152°; C6-N7-C8-C9 -104°; N7-C8-C9-O10 -56°; C8-C9-O10-H27 43°; hydrogen bond O10-H···N7 2.21 Å | 0.00
2: C1-C2-C5-C6 -11°; C6-N7-C8-C9 -178°; N7-C8-C9-O10 56°; C8-C9-O10-H27 -43°; hydrogen bond O10-H···N7 2.22 Å | 1.05
3: C1-C2-C5-C6 -151°; C6-N7-C8-C9 -103°; N7-C8-C9-O10 177°; C8-C9-O10-H27 176° | 3.09

CC(C)(C)[C@H]1C[N@]1Oc1ccccc1

1: C1-C2-C5-C6 -146°; C6-N7-O8-C9 98°; N7-O8-C9-C10 -180° | 0.00
2: C1-C2-C5-C6 90°; C6-N7-O8-C9 -180°; N7-O8-C9-C10 -6° | 0.26
3: C1-C2-C5-C6 -144°; C6-N7-O8-C9 134°; N7-O8-C9-C10 -177° | 0.58
4: C1-C2-C5-C6 -25°; C6-N7-O8-C9 141°; N7-O8-C9-C10 0° | 0.60